Geometry and vibrations, computed (isolated molecules, Å, at the energy minimum)

**CS[C@]1(N(C)C)CC[C@@H](Cl)C[C@H]1N(C)C, C11H23ClN2S**

38
CS[C@]1(N(C)C)CC[C@@H](Cl)C[C@H]1N(C)C
C 1.513 1.946 1.609
H 1.568 3.035 1.628
N 0.127 1.558 1.392
C -0.841 -1.583 -0.535
C 0.957 1.592 -1.579
H 1.924 -0.645 0.979
C 0.748 -0.514 -2.596
H 1.921 1.573 2.558
H 1.665 -0.226 -3.107
H -1.017 -0.140 1.566
C 0.233 -2.550 -0.037
H -1.131 -1.846 -1.550
N 0.726 0.171 -1.312
Cl 1.865 -3.335 1.987
H -3.710 0.716 -2.236
H 0.712 2.192 -0.713
C -2.860 0.073 -2.016
H -3.234 -0.878 -1.644
H -0.542 3.043 2.689
H -0.425 1.448 3.451
H -1.736 -1.696 0.080
H -0.123 -3.576 -0.124
C -0.686 1.976 2.521
C 0.570 -2.234 1.403
H -0.092 -0.229 -3.244
S -1.907 0.971 -0.769
H 0.334 1.945 -2.409
C -0.420 -0.110 -0.450
H 2.145 1.590 0.801
H -1.738 1.804 2.300
H 2.005 1.732 -1.845
H 0.759 -1.594 -2.487
C 1.008 -0.793 1.551
C -0.095 0.147 1.053
H 1.220 -0.582 2.600
H 1.144 -2.461 -0.629
H -2.299 -0.081 -2.934
H -0.286 -2.439 2.047

Vibrational wavenumbers, cm⁻¹: 30, 64, 94, 107, 125, 146, 172, 183, 185, 203, 234, 249, 263, 266, 271, 293, 320, 321, 335, 348, 388, 416, 437, 458, 468, 472, 489, 530, 606, 677, 733, 773, 806, 834, 893, 916, 951, 966, 969, 994, 1016, 1025, 1066, 1074, 1080, 1091, 1114, 1120, 1128, 1134, 1166, 1178, 1182, 1196, 1214, 1250, 1257, 1286, 1299, 1306, 1321, 1328, 1348, 1355, 1373, 1379, 1397, 1432, 1442, 1446, 1469, 1476, 1478, 1479, 1490, 1493, 1497, 1500, 1504, 1507, 1511, 1517, 1521, 1525, 1535, 2938, 2970, 2971, 2989, 3031, 3047, 3049, 3058, 3058, 3071, 3072, 3075, 3076, 3087, 3110, 3114, 3118, 3126, 3136, 3140, 3142, 3145, 3190
Zero-point energy: 211.9 kcal/mol
Entropy at 298.15 K (vibrations below 60 cm^-1 counted as 60): 547.3 J/(mol K)
Rotational constants (GHz): 0.596, 0.373, 0.306

**CS[C@]1(N(C)CO/C(=N/O)NO)CC[C@@H](CO)C[C@@H]1OC(F)(F)F, C12H22F3N3O5S**

46
CS[C@]1(N(C)CO/C(=N/O)NO)CC[C@@H](CO)C[C@@H]1OC(F)(F)F
H 1.454 -3.153 0.224
H -0.965 -3.513 0.145
N -2.035 3.439 -1.265
C 3.226 -0.256 1.458
O -2.932 4.420 -0.765
H -3.692 4.298 -1.336
H -0.341 -5.046 -1.386
C 1.051 -3.744 -1.778
H -1.002 1.585 -2.336
F 3.205 1.071 1.587
C 0.902 -2.756 -0.632
N -0.632 4.342 0.431
H 2.580 -1.535 -1.245
F 4.092 -0.526 0.469
C -0.942 3.469 -0.603
O 0.615 -5.054 -1.452
N -0.882 0.308 -0.740
H -0.289 0.929 4.100
C -0.141 -0.164 0.425
H 0.728 -0.354 3.426
H 1.036 -1.065 -1.951
H -1.685 5.875 0.155
F 3.703 -0.775 2.577
C -0.317 1.341 -1.531
H 0.325 4.212 0.728
C -0.216 0.173 3.321
C -2.334 0.333 -0.591
H 1.766 0.602 -0.261
C -0.556 -2.570 -0.223
H -2.650 0.859 0.312
C 1.516 -1.418 -1.036
O 2.017 -0.784 1.242
C -0.688 -1.521 0.877
H -0.113 -1.847 1.743
H -2.726 -0.683 -0.566
O -0.743 5.707 0.048
H -1.721 -1.412 1.205
C 1.339 -0.353 0.038
H -1.141 -2.269 -1.098
H 0.643 1.047 -1.941
H -1.051 -0.515 3.427
O 0.028 2.564 -0.818
H 2.102 -3.842 -2.046
H 0.517 -3.366 -2.658
H -2.758 0.843 -1.450
S -0.293 1.104 1.776

Vibrational wavenumbers, cm⁻¹: 18, 31, 37, 41, 49, 68, 75, 95, 103, 118, 142, 153, 154, 172, 182, 186, 206, 208, 214, 221, 242, 251, 260, 273, 290, 312, 313, 325, 343, 359, 384, 396, 408, 439, 447, 456, 478, 510, 531, 554, 578, 620, 628, 633, 665, 676, 726, 736, 744, 751, 799, 843, 856, 904, 907, 921, 937, 959, 969, 975, 982, 1002, 1025, 1037, 1049, 1067, 1073, 1079, 1086, 1113, 1141, 1155, 1155, 1163, 1189, 1194, 1226, 1249, 1266, 1274, 1288, 1295, 1299, 1316, 1335, 1349, 1350, 1356, 1370, 1379, 1387, 1393, 1396, 1404, 1415, 1426, 1444, 1446, 1466, 1475, 1477, 1485, 1491, 1497, 1510, 1512, 1524, 1537, 1549, 1744, 2994, 3022, 3028, 3041, 3051, 3052, 3068, 3080, 3092, 3095, 3097, 3101, 3109, 3122, 3140, 3153, 3154, 3167, 3576, 3789, 3854, 3863
Zero-point energy: 231.5 kcal/mol
Entropy at 298.15 K (vibrations below 60 cm^-1 counted as 60): 718.1 J/(mol K)
Rotational constants (GHz): 0.302, 0.150, 0.122